# Conformers (computed, isolated molecules, atoms numbered as in the SMILES, hydrogens last, ±0.1 kcal/mol)

## C#CC/C=C/[C@@H]1C[C@H]1C(C)C

{"conformer": "1", "shape": "C2-C3-C4-C5 0°; C4-C5-C6-C7 -19°; C7-C8-C9-C10 -84°", "energy_above_the_lowest_kcal_per_mol": 0.00}
{"conformer": "2", "shape": "C2-C3-C4-C5 -1°; C4-C5-C6-C7 94°; C7-C8-C9-C10 154°", "energy_above_the_lowest_kcal_per_mol": 0.15}
{"conformer": "3", "shape": "C2-C3-C4-C5 123°; C4-C5-C6-C7 94°; C7-C8-C9-C10 -82°", "energy_above_the_lowest_kcal_per_mol": 0.47}
{"conformer": "4", "shape": "C2-C3-C4-C5 1°; C4-C5-C6-C7 33°; C7-C8-C9-C10 154°", "energy_above_the_lowest_kcal_per_mol": 0.61}
{"conformer": "5", "shape": "C2-C3-C4-C5 -121°; C4-C5-C6-C7 35°; C7-C8-C9-C10 -83°", "energy_above_the_lowest_kcal_per_mol": 0.98}

## C#CC/C=C\[C@@H]1C[C@@H]1C(C)C

{"conformer": "1", "shape": "C2-C3-C4-C5 -119°; C4-C5-C6-C7 -169°; C7-C8-C9-C10 -153°", "energy_above_the_lowest_kcal_per_mol": 0.00}
{"conformer": "2", "shape": "C2-C3-C4-C5 -116°; C4-C5-C6-C7 -173°; C7-C8-C9-C10 83°", "energy_above_the_lowest_kcal_per_mol": 0.01}
{"conformer": "3", "shape": "C2-C3-C4-C5 127°; C4-C5-C6-C7 -156°; C7-C8-C9-C10 85°", "energy_above_the_lowest_kcal_per_mol": 0.11}
{"conformer": "4", "shape": "C2-C3-C4-C5 -68°; C4-C5-C6-C7 -158°; C7-C8-C9-C10 85°", "energy_above_the_lowest_kcal_per_mol": 0.22}
{"conformer": "5", "shape": "C2-C3-C4-C5 109°; C4-C5-C6-C7 -46°; C7-C8-C9-C10 79°", "energy_above_the_lowest_kcal_per_mol": 0.76}

## C#CC/C=C/[C@@H]1C[C@@H]1C1CCC1

{"conformer": "1", "shape": "C2-C3-C4-C5 2°; C4-C5-C6-C7 -149°; C7-C8-C9-C10 99°", "energy_above_the_lowest_kcal_per_mol": 0.00}
{"conformer": "2", "shape": "C2-C3-C4-C5 120°; C4-C5-C6-C7 -149°; C7-C8-C9-C10 -154°", "energy_above_the_lowest_kcal_per_mol": 0.72}
{"conformer": "3", "shape": "C2-C3-C4-C5 -1°; C4-C5-C6-C7 -23°; C7-C8-C9-C10 -159°", "energy_above_the_lowest_kcal_per_mol": 0.73}
{"conformer": "4", "shape": "C2-C3-C4-C5 125°; C4-C5-C6-C7 -19°; C7-C8-C9-C10 93°", "energy_above_the_lowest_kcal_per_mol": 1.28}